Geometry (computed, isolated molecules, Å, at the energy minimum)

30
C10H10F3N3O3S
C -2.441 2.953 -1.620
H 3.704 -2.829 -2.973
O -2.942 3.860 -2.493
H -0.544 -0.786 2.606
C 0.531 -0.706 -1.354
C 2.711 -1.928 2.172
F -3.283 5.581 -1.113
H 1.474 -0.489 1.177
H 3.351 -2.138 1.317
F -4.135 5.543 -3.084
C -3.821 4.804 -2.039
O 3.154 -2.916 -2.191
N -1.567 2.070 -2.161
N 2.294 -1.832 -2.326
C -0.263 0.206 -1.321
H -0.324 -2.083 0.513
C 0.431 -1.163 2.920
H 0.875 -0.430 3.592
H 0.576 -3.390 1.298
C 1.345 -1.424 1.729
H 2.607 -2.848 2.751
C 1.467 -1.784 -1.343
O 1.451 -2.702 -0.366
N -2.765 2.914 -0.355
F -4.925 4.266 -1.550
H 3.207 -1.190 2.801
S -1.925 1.669 0.308
H 0.269 -2.080 3.488
C 0.670 -2.423 0.806
C -1.182 1.272 -1.192

Structure: CC(C)CO/C(C#Cc1nc(OC(F)(F)F)ns1)=N\O

35
C12H15F2N3O2S
N 0.914 2.973 -1.390
C 1.527 0.894 -0.292
H 1.090 6.549 -2.578
C -1.808 -1.746 0.199
F -0.382 -1.079 -2.045
C 3.149 -0.680 1.140
H 2.765 -0.762 2.157
C -1.157 -0.151 -1.416
H 2.365 -2.445 0.505
H -2.328 -1.086 2.139
H 4.141 -0.236 1.215
H -2.829 -1.819 -0.175
C -0.326 -1.847 2.214
C -0.570 1.215 -1.584
F -2.358 -0.214 -2.062
H -1.192 -2.501 -0.292
N 3.282 -2.026 0.589
C 2.274 0.214 0.371
H 0.156 -0.917 1.915
S -1.356 2.438 -2.478
C -0.064 4.879 -2.628
H 1.739 5.169 -1.722
H -2.419 -3.361 3.162
H -0.301 -1.919 3.301
C -0.045 3.479 -2.115
H 0.253 -2.683 1.813
C 0.626 1.667 -1.075
C -2.424 -3.228 2.081
O -1.291 -0.437 -0.110
H -3.458 -3.269 1.741
H -1.888 -4.070 1.641
O -0.999 5.285 -3.292
H 3.651 -1.970 -0.352
N 1.024 5.594 -2.283
C -1.759 -1.911 1.702

Structure: CC(C)COC(F)(F)c1sc(C(N)=O)nc1C#CCN

49
C18H25N3O3
C 2.715 -0.548 -1.483
H 0.823 -4.207 2.593
H 1.269 1.873 1.233
N -3.600 2.904 -0.205
C -2.852 4.931 -1.245
O 0.574 -0.718 0.351
C -3.844 4.099 -0.799
H -4.886 4.364 -0.912
C 1.141 3.680 -0.782
O 2.450 3.339 -0.718
C -0.428 5.355 -1.546
H 2.524 -2.702 -1.499
H -0.371 -5.325 3.260
H 0.354 0.499 -1.294
N 3.201 -1.987 0.408
H -0.642 6.302 -2.024
C 0.460 1.654 0.532
C 0.130 2.899 -0.252
C 0.858 4.919 -1.407
H -2.948 -4.797 0.580
C -0.243 -4.391 2.713
C -2.441 -4.709 1.540
H -1.297 -3.206 -0.363
H -3.095 5.872 -1.721
N 2.309 0.572 -0.632
C 0.911 -1.859 -0.419
C 2.387 -1.873 -0.796
H 2.195 -0.466 -2.439
C -2.344 2.550 -0.042
C -1.501 4.554 -1.086
H -0.515 -5.264 0.775
H -2.612 -5.628 2.099
H 1.695 5.497 -1.771
C -1.220 3.321 -0.447
H 2.777 -2.650 1.044
C -0.949 -4.453 1.366
O 0.634 -2.988 0.325
H -0.659 -3.585 3.321
H -2.906 -3.892 2.094
H 3.785 -0.481 -1.677
C 0.891 0.483 -0.337
H 2.528 2.359 -0.739
H -0.390 1.335 1.126
H 4.121 -2.333 0.177
H 0.303 -1.842 -1.340
H -1.132 -2.319 1.166
H -2.195 1.585 0.425
H 2.791 0.442 0.257
C -0.756 -3.167 0.590

Structure: CC(C)CO[C@H]1O[C@@H](Cc2c(O)ccc3ccncc23)NC[C@H]1N

40
C14H22O3S
H -3.521 1.916 -1.425
H 3.313 2.202 0.045
C -1.923 -2.754 1.442
H -2.248 2.371 -2.563
H 4.160 -0.250 -0.094
H -0.447 1.438 -0.983
C 2.291 0.322 1.956
C -2.904 1.557 -2.248
C 1.766 0.015 3.204
H 2.957 2.140 -1.680
H 1.413 0.237 -1.323
C 0.233 -0.292 0.899
H -2.932 -3.152 1.519
C 2.551 1.937 -0.690
C 2.162 0.465 -0.566
H -1.659 -2.552 0.409
H 1.693 2.590 -0.529
H -0.678 -1.063 -2.712
C -0.292 -0.617 2.156
H -3.559 1.318 -3.085
H -2.773 -0.441 -1.486
H -1.211 -3.422 1.919
O -0.538 -0.489 -0.216
C -1.200 0.704 -0.674
H -0.600 0.568 -3.386
H 2.368 0.142 4.092
H -1.928 -0.504 -3.827
H -1.787 1.113 0.148
C 1.548 0.169 0.784
H 3.309 0.681 1.886
C 0.470 -0.473 3.308
O -2.142 -1.526 3.716
H 3.778 -0.247 -1.815
S -1.946 -1.229 2.327
H 3.094 -1.488 -0.759
H 0.034 -0.740 4.260
C 3.370 -0.437 -0.822
C -2.090 0.336 -1.840
O -2.855 -0.341 1.662
C -1.276 -0.203 -3.008

Structure: CC(C)COc1c(C(C)C)cccc1S(C)(=O)=O

39
C13H18N6OS
C -0.107 -2.157 -0.385
H -0.525 -4.500 -1.398
H 2.022 3.125 1.070
C -0.572 -3.769 -2.195
H -1.449 4.002 -0.094
O 0.777 1.607 0.444
C -0.051 -1.446 -2.726
N -2.217 -4.330 2.514
H -3.646 -4.537 1.071
H -0.477 5.473 2.444
C 2.777 1.418 -0.965
N 2.462 -1.033 -1.253
H 0.297 5.624 0.871
C -0.865 -2.982 0.609
H -0.199 -0.447 -2.323
C 0.277 5.037 1.791
C -0.049 3.580 1.494
H -0.043 3.015 2.429
C 1.035 2.994 0.614
H 0.615 -2.768 2.173
H 1.039 3.487 -0.366
H -1.560 -3.812 -2.653
H 0.958 -1.514 -3.133
C 1.678 0.944 -0.305
C -1.417 3.440 0.842
S 3.545 0.109 -1.751
H 1.246 5.140 2.280
N 0.560 -1.193 0.161
H 0.182 -4.027 -2.941
H -2.196 3.834 1.495
C -0.348 -3.170 1.898
N -0.289 -2.435 -1.696
H 3.156 2.424 -1.013
C -2.668 -4.128 1.283
H -1.644 2.399 0.624
C 1.533 -0.470 -0.505
H -0.779 -1.614 -3.519
N -2.048 -3.479 0.289
N -1.012 -3.841 2.826

Structure: CC(C)COc1csnc1/N=C(/c1cnncn1)N(C)C